# Calculated enthalpies of homolysis (gas phase, 298.15 K, ±0.5 kcal/mol)

## Cc1cc(C2CCC2)no1

{"bond": "C-H", "radicals_formed": "Cc1cc([C]2CCC2)no1 + [H]", "enthalpy_of_homolysis_kcal_per_mol": 90.0}
{"bond": "C-H", "radicals_formed": "[CH2]c1cc(C2CCC2)no1 + [H]", "enthalpy_of_homolysis_kcal_per_mol": 90.1}
{"bond": "C-H", "radicals_formed": "Cc1cc(C2C[CH]C2)no1 + [H]", "enthalpy_of_homolysis_kcal_per_mol": 100.3}
{"bond": "C-H", "radicals_formed": "Cc1cc(C2[CH]CC2)no1 + [H]", "enthalpy_of_homolysis_kcal_per_mol": 100.7}
{"bond": "C-C", "radicals_formed": "Cc1c[c]no1 + [CH]1CCC1", "enthalpy_of_homolysis_kcal_per_mol": 109.9}
{"bond": "C-C", "radicals_formed": "[CH3] + [c]1cc(C2CCC2)no1", "enthalpy_of_homolysis_kcal_per_mol": 112.0}
{"bond": "C-H", "radicals_formed": "Cc1[c]c(C2CCC2)no1 + [H]", "enthalpy_of_homolysis_kcal_per_mol": 120.6}

## Cc1cc(N(C)C)no1

{"bond": "C-N", "radicals_formed": "C[N]c1cc(C)on1 + [CH3]", "enthalpy_of_homolysis_kcal_per_mol": 74.6}
{"bond": "C-H", "radicals_formed": "[CH2]c1cc(N(C)C)no1 + [H]", "enthalpy_of_homolysis_kcal_per_mol": 90.2}
{"bond": "C-H", "radicals_formed": "[CH2]N(C)c1cc(C)on1 + [H]", "enthalpy_of_homolysis_kcal_per_mol": 91.8}
{"bond": "C-N", "radicals_formed": "Cc1c[c]no1 + C[N]C", "enthalpy_of_homolysis_kcal_per_mol": 102.1}
{"bond": "C-C", "radicals_formed": "[CH3] + CN(C)c1c[c]on1", "enthalpy_of_homolysis_kcal_per_mol": 111.7}
{"bond": "C-H", "radicals_formed": "Cc1[c]c(N(C)C)no1 + [H]", "enthalpy_of_homolysis_kcal_per_mol": 120.2}